**Bond dissociation enthalpies, calculated (gas phase, 298.15 K, machine-learned potential, ±0.6 kcal/mol)**

**CC(C)CC(=O)NCCc1ccccc1**

bond	radicals formed	bond dissociation enthalpy (kcal/mol)
C-C	[CH2]NC(=O)CC(C)C + [CH2]c1ccccc1 (benzyl radical)	72.6
C-C	C[CH]C (isopropyl radical) + [CH2]C(=O)NCCc1ccccc1	85.0
C-C	[CH3] (methyl radical) + C[CH]CC(=O)NCCc1ccccc1	88.6
C-C	[CH2]C(C)C + O=[C]NCCc1ccccc1	88.7
C-H	CC(C)CC(=O)NC[CH]c1ccccc1 + [H] (hydrogen atom)	89.3
C-H	CC(C)CC(=O)N[CH]Cc1ccccc1 + [H] (hydrogen atom)	93.3
C-H	C[C](C)CC(=O)NCCc1ccccc1 + [H] (hydrogen atom)	96.4
C-H	CC(C)[CH]C(=O)NCCc1ccccc1 + [H] (hydrogen atom)	96.9
C-N	CC(C)C[C]=O + [NH]CCc1ccccc1	98.0
C-N	CC(C)CC([NH])=O + [CH2]Cc1ccccc1	98.0
C-H	[CH2]C(C)CC(=O)NCCc1ccccc1 + [H] (hydrogen atom)	101.8
C-C	[CH2]CNC(=O)CC(C)C + [c]1ccccc1 (phenyl radical)	104.6
N-H	CC(C)CC(=O)[N]CCc1ccccc1 + [H] (hydrogen atom)	108.7
C-H	CC(C)CC(=O)NCCc1[c]cccc1 + [H] (hydrogen atom)	112.2
C-H	CC(C)CC(=O)NCCc1c[c]ccc1 + [H] (hydrogen atom)	112.5
C-H	CC(C)CC(=O)NCCc1cc[c]cc1 + [H] (hydrogen atom)	112.5

**CC(C)CC(=O)NCO**

bond	radicals formed	bond dissociation enthalpy (kcal/mol)
C-C	C[CH]C (isopropyl radical) + [CH2]C(=O)NCO	85.0
C-C	[CH3] (methyl radical) + C[CH]CC(=O)NCO	89.4
C-C	[CH2]C(C)C + O=[C]NCO	89.9
C-H	CC(C)CC(=O)N[CH]O + [H] (hydrogen atom)	93.0
C-O	[CH2]NC(=O)CC(C)C + [OH] (hydroxyl radical)	93.0
C-H	CC(C)[CH]C(=O)NCO + [H] (hydrogen atom)	94.6
C-H	C[C](C)CC(=O)NCO + [H] (hydrogen atom)	97.3
C-N	CC(C)C[C]=O + [NH]CO	97.9
C-N	CC(C)CC([NH])=O + [CH2]O	98.4
C-H	[CH2]C(C)CC(=O)NCO + [H] (hydrogen atom)	101.9
O-H	CC(C)CC(=O)NC[O] + [H] (hydrogen atom)	107.8
N-H	CC(C)CC(=O)[N]CO + [H] (hydrogen atom)	108.9

**CC(C)CC(=O)NCOc1ccccc1**

bond	radicals formed	bond dissociation enthalpy (kcal/mol)
C-O	[CH2]NC(=O)CC(C)C + [O]c1ccccc1 (phenoxy radical)	64.1
C-C	C[CH]C (isopropyl radical) + [CH2]C(=O)NCOc1ccccc1	85.8
C-C	[CH2]C(C)C + O=[C]NCOc1ccccc1	90.0
C-C	[CH3] (methyl radical) + C[CH]CC(=O)NCOc1ccccc1	90.1
C-H	CC(C)[CH]C(=O)NCOc1ccccc1 + [H] (hydrogen atom)	95.1
C-H	CC(C)CC(=O)N[CH]Oc1ccccc1 + [H] (hydrogen atom)	96.0
C-N	CC(C)C[C]=O + [NH]COc1ccccc1	97.7
C-N	CC(C)CC([NH])=O + [CH2]Oc1ccccc1	97.8
C-H	C[C](C)CC(=O)NCOc1ccccc1 + [H] (hydrogen atom)	98.4
C-H	[CH2]C(C)CC(=O)NCOc1ccccc1 + [H] (hydrogen atom)	102.0
C-O	CC(C)CC(=O)NC[O] + [c]1ccccc1 (phenyl radical)	102.6
N-H	CC(C)CC(=O)[N]COc1ccccc1 + [H] (hydrogen atom)	110.0
C-H	CC(C)CC(=O)NCOc1c[c]ccc1 + [H] (hydrogen atom)	112.5
C-H	CC(C)CC(=O)NCOc1[c]cccc1 + [H] (hydrogen atom)	112.9
C-H	CC(C)CC(=O)NCOc1cc[c]cc1 + [H] (hydrogen atom)	113.6

**CC(C)CC(=O)NC[N+](=O)[O-]**

bond	radicals formed	bond dissociation enthalpy (kcal/mol)
C-N	[CH2]NC(=O)CC(C)C + O=[N+][O-]	55.9
C-C	C[CH]C (isopropyl radical) + [CH2]C(=O)NC[N+](=O)[O-]	85.4
C-H	CC(C)CC(=O)N[CH][N+](=O)[O-] + [H] (hydrogen atom)	88.2
C-C	[CH3] (methyl radical) + C[CH]CC(=O)NC[N+](=O)[O-]	89.3
C-C	[CH2]C(C)C + O=[C]NC[N+](=O)[O-]	91.6
C-H	CC(C)[CH]C(=O)NC[N+](=O)[O-] + [H] (hydrogen atom)	94.7
C-N	CC(C)C[C]=O + [NH]C[N+](=O)[O-]	96.5
C-H	C[C](C)CC(=O)NC[N+](=O)[O-] + [H] (hydrogen atom)	96.6
C-N	CC(C)CC([NH])=O + [CH2][N+](=O)[O-]	97.5
C-H	[CH2]C(C)CC(=O)NC[N+](=O)[O-] + [H] (hydrogen atom)	101.8
N-H	CC(C)CC(=O)[N]C[N+](=O)[O-] + [H] (hydrogen atom)	110.5

**CC(C)CC(=O)NCc1ccccc1**

bond	radicals formed	bond dissociation enthalpy (kcal/mol)
C-N	CC(C)CC([NH])=O + [CH2]c1ccccc1 (benzyl radical)	84.3
C-H	CC(C)CC(=O)N[CH]c1ccccc1 + [H] (hydrogen atom)	85.1
C-C	C[CH]C (isopropyl radical) + [CH2]C(=O)NCc1ccccc1	85.5
C-C	[CH3] (methyl radical) + C[CH]CC(=O)NCc1ccccc1	88.5
C-C	[CH2]C(C)C + O=[C]NCc1ccccc1	89.1
C-H	CC(C)[CH]C(=O)NCc1ccccc1 + [H] (hydrogen atom)	95.2
C-C	[CH2]NC(=O)CC(C)C + [c]1ccccc1 (phenyl radical)	96.6
C-H	C[C](C)CC(=O)NCc1ccccc1 + [H] (hydrogen atom)	96.7
C-N	CC(C)C[C]=O + [NH]Cc1ccccc1	97.7
C-H	[CH2]C(C)CC(=O)NCc1ccccc1 + [H] (hydrogen atom)	101.7
N-H	CC(C)CC(=O)[N]Cc1ccccc1 + [H] (hydrogen atom)	107.5
C-H	CC(C)CC(=O)NCc1[c]cccc1 + [H] (hydrogen atom)	112.3
C-H	CC(C)CC(=O)NCc1c[c]ccc1 + [H] (hydrogen atom)	112.5
C-H	CC(C)CC(=O)NCc1cc[c]cc1 + [H] (hydrogen atom)	112.8

**CC(C)CNC(=O)CBr**

bond	radicals formed	bond dissociation enthalpy (kcal/mol)
C-Br	[CH2]C(=O)NCC(C)C + [Br] (bromine atom)	66.8
C-C	C[CH]C (isopropyl radical) + [CH2]NC(=O)CBr	82.7
C-C	CC(C)CN[C]=O + [CH2]Br	87.0
C-C	[CH3] (methyl radical) + C[CH]CNC(=O)CBr	89.4
C-H	CC(C)[CH]NC(=O)CBr + [H] (hydrogen atom)	94.1
C-H	CC(C)CNC(=O)[CH]Br + [H] (hydrogen atom)	94.5
C-H	C[C](C)CNC(=O)CBr + [H] (hydrogen atom)	97.9
C-N	CC(C)C[NH] + O=[C]CBr	98.2
C-N	[CH2]C(C)C + [NH]C(=O)CBr	99.5
C-H	[CH2]C(C)CNC(=O)CBr + [H] (hydrogen atom)	101.9
N-H	CC(C)C[N]C(=O)CBr + [H] (hydrogen atom)	109.2